# Calculated conformers (gas phase, atoms numbered as in the SMILES, hydrogens last, ±0.1 kcal/mol)

## N[C@H](C(=O)NC[N+](=O)[O-])[N+](=O)[O-]

conformer,shape,relative energy (kcal/mol)
1,H13-N1-C2-C3 67°; N1-C2-C3-O4 -144°; C2-C3-N5-C6 -169°; C3-N5-C6-N7 79°; N5-C6-N7-O8 -177°,0.00
2,H13-N1-C2-C3 166°; N1-C2-C3-O4 -8°; C2-C3-N5-C6 -174°; C3-N5-C6-N7 86°; N5-C6-N7-O8 -179°; hydrogen bond N5-H···O11 2.29 Å,0.04
3,H13-N1-C2-C3 -166°; N1-C2-C3-O4 -159°; C2-C3-N5-C6 167°; C3-N5-C6-N7 -82°; N5-C6-N7-O8 -180°,0.23

## N[C@H](C(=O)NC[N+](=O)[O-])c1ccc(F)cc1

conformer,shape,relative energy (kcal/mol)
1,H17-N1-C2-C3 173°; N1-C2-C3-O4 152°; C2-C3-N5-C6 168°; C3-N5-C6-N7 -80°; N5-C6-N7-O8 -3°,0.00
2,H17-N1-C2-C3 -83°; N1-C2-C3-O4 167°; C2-C3-N5-C6 -169°; C3-N5-C6-N7 87°; N5-C6-N7-O8 -174°,0.55
3,H17-N1-C2-C3 -154°; N1-C2-C3-O4 -171°; C2-C3-N5-C6 167°; C3-N5-C6-N7 -79°; N5-C6-N7-O8 -3°,1.88
4,H17-N1-C2-C3 82°; N1-C2-C3-O4 10°; C2-C3-N5-C6 177°; C3-N5-C6-N7 -78°; N5-C6-N7-O8 -6°,1.97

## N[C@H](C(=O)NC[SiH3])C(F)(F)F

conformer,shape,relative energy (kcal/mol)
1,H12-N1-C2-C3 -166°; N1-C2-C3-O4 -164°; C2-C3-N5-C6 175°; C3-N5-C6-Si7 -91°; N1-C2-C8-F9 -50°,0.00
2,H12-N1-C2-C3 75°; N1-C2-C3-O4 -162°; C2-C3-N5-C6 179°; C3-N5-C6-Si7 106°; N1-C2-C8-F9 -170°,0.01
3,H12-N1-C2-C3 77°; N1-C2-C3-O4 -163°; C2-C3-N5-C6 177°; C3-N5-C6-Si7 116°; N1-C2-C8-F9 68°,0.02
4,H12-N1-C2-C3 -70°; N1-C2-C3-O4 157°; C2-C3-N5-C6 -174°; C3-N5-C6-Si7 98°; N1-C2-C8-F9 64°,0.31
5,H12-N1-C2-C3 -136°; N1-C2-C3-O4 11°; C2-C3-N5-C6 177°; C3-N5-C6-Si7 -91°; N1-C2-C8-F9 -171°; hydrogen bond N1-H···O4 2.06 Å,0.64

## N[C@H](C(=O)NC[SiH3])C1CCC1

conformer,shape,relative energy (kcal/mol)
1,H12-N1-C2-C3 -81°; N1-C2-C3-O4 162°; C2-C3-N5-C6 -179°; C3-N5-C6-Si7 -98°; N1-C2-C8-C9 -69°,0.00
2,H12-N1-C2-C3 -79°; N1-C2-C3-O4 160°; C2-C3-N5-C6 -176°; C3-N5-C6-Si7 -142°; N1-C2-C8-C9 -71°,0.10
3,H12-N1-C2-C3 88°; N1-C2-C3-O4 -171°; C2-C3-N5-C6 177°; C3-N5-C6-Si7 -120°; N1-C2-C8-C9 -51°; hydrogen bond N5-H···N1 2.11 Å,0.63
4,H12-N1-C2-C3 162°; N1-C2-C3-O4 165°; C2-C3-N5-C6 -178°; C3-N5-C6-Si7 -100°; N1-C2-C8-C9 -57°,0.72
5,H12-N1-C2-C3 -78°; N1-C2-C3-O4 156°; C2-C3-N5-C6 -177°; C3-N5-C6-Si7 -129°; N1-C2-C8-C9 -173°,0.79

## N[C@H](C(=O)NCc1ccc(Cl)cc1)[N+](=O)[O-]

conformer,shape,relative energy (kcal/mol)
1,H17-N1-C2-C3 37°; N1-C2-C3-O4 -20°; C2-C3-N5-C6 170°; C3-N5-C6-C7 -91°; N5-C6-C7-C8 -110°,0.00
2,H17-N1-C2-C3 -168°; N1-C2-C3-O4 -153°; C2-C3-N5-C6 -177°; C3-N5-C6-C7 92°; N5-C6-C7-C8 -71°,0.89
3,H17-N1-C2-C3 -168°; N1-C2-C3-O4 -159°; C2-C3-N5-C6 174°; C3-N5-C6-C7 -91°; N5-C6-C7-C8 -104°,1.13
4,H17-N1-C2-C3 -169°; N1-C2-C3-O4 -156°; C2-C3-N5-C6 178°; C3-N5-C6-C7 -175°; N5-C6-C7-C8 -89°,2.15

## N[C@H](C(=O)NCc1ccc(F)cc1)C1CC1

conformer,shape,relative energy (kcal/mol)
1,H17-N1-C2-C3 166°; N1-C2-C3-O4 159°; C2-C3-N5-C6 -170°; C3-N5-C6-C7 88°; N5-C6-C7-C8 -74°,0.00
2,H17-N1-C2-C3 176°; N1-C2-C3-O4 163°; C2-C3-N5-C6 -167°; C3-N5-C6-C7 87°; N5-C6-C7-C8 104°,1.35
3,H17-N1-C2-C3 81°; N1-C2-C3-O4 -163°; C2-C3-N5-C6 180°; C3-N5-C6-C7 90°; N5-C6-C7-C8 -76°,1.58
4,H17-N1-C2-C3 -165°; N1-C2-C3-O4 -167°; C2-C3-N5-C6 173°; C3-N5-C6-C7 -89°; N5-C6-C7-C8 76°,1.59
5,H17-N1-C2-C3 -157°; N1-C2-C3-O4 -173°; C2-C3-N5-C6 173°; C3-N5-C6-C7 -90°; N5-C6-C7-C8 73°,1.66